**Calculated conformers (gas phase, atoms numbered as in the SMILES, hydrogens last, ±0.1 kcal/mol)**

**C#CCC[C@H](CO)B(O)O**

conformer	shape	energy above the lowest (kcal/mol)
1	C2-C3-C4-C5 -55°; C3-C4-C5-C6 -53°; C4-C5-C6-O7 -62°; C5-C6-O7-H19 180°; C4-C5-B8-O9 -85°; hydrogen bond O10-H···O7 1.94 Å	0.00
2	C2-C3-C4-C5 178°; C3-C4-C5-C6 -160°; C4-C5-C6-O7 175°; C5-C6-O7-H19 179°; C4-C5-B8-O9 -20°; hydrogen bond O10-H···O7 1.88 Å	0.34
3	C2-C3-C4-C5 -54°; C3-C4-C5-C6 -54°; C4-C5-C6-O7 -61°; C5-C6-O7-H19 -179°; C4-C5-B8-O9 -85°; hydrogen bond O10-H···O7 1.95 Å	2.39

**C#CCC[C@H](CO)C(N)=O**

conformer	shape	energy above the lowest (kcal/mol)
1	C2-C3-C4-C5 54°; C3-C4-C5-C6 179°; C4-C5-C6-O7 -57°; C5-C6-O7-H19 -54°; C4-C5-C8-N9 -96°; hydrogen bond O7-H···O10 1.98 Å	0.00
2	C2-C3-C4-C5 -57°; C3-C4-C5-C6 -56°; C4-C5-C6-O7 -51°; C5-C6-O7-H19 -57°; C4-C5-C8-N9 -91°; hydrogen bond O7-H···O10 2.04 Å	1.15
3	C2-C3-C4-C5 -171°; C3-C4-C5-C6 -55°; C4-C5-C6-O7 -51°; C5-C6-O7-H19 -57°; C4-C5-C8-N9 -90°; hydrogen bond O7-H···O10 2.02 Å	2.71
4	C2-C3-C4-C5 62°; C3-C4-C5-C6 -169°; C4-C5-C6-O7 166°; C5-C6-O7-H19 177°; C4-C5-C8-N9 -167°; hydrogen bond N9-H···O7 2.15 Å	2.77
5	C2-C3-C4-C5 175°; C3-C4-C5-C6 72°; C4-C5-C6-O7 -65°; C5-C6-O7-H19 -62°; C4-C5-C8-N9 -65°; hydrogen bond O7-H···O10 2.02 Å	3.24

**C#CCC[C@H](CO)C1CC1**

conformer	shape	energy above the lowest (kcal/mol)
1	C2-C3-C4-C5 60°; C3-C4-C5-C6 -175°; C4-C5-C6-O7 -65°; C5-C6-O7-H19 -72°; C4-C5-C8-C9 -162°	0.00
2	C2-C3-C4-C5 -56°; C3-C4-C5-C6 -54°; C4-C5-C6-O7 -55°; C5-C6-O7-H19 -174°; C4-C5-C8-C9 -152°	0.16
3	C2-C3-C4-C5 179°; C3-C4-C5-C6 -174°; C4-C5-C6-O7 61°; C5-C6-O7-H19 -179°; C4-C5-C8-C9 -162°	0.99
4	C2-C3-C4-C5 178°; C3-C4-C5-C6 -177°; C4-C5-C6-O7 -66°; C5-C6-O7-H19 -71°; C4-C5-C8-C9 -95°	1.15
5	C2-C3-C4-C5 -64°; C3-C4-C5-C6 -87°; C4-C5-C6-O7 58°; C5-C6-O7-H19 178°; C4-C5-C8-C9 -82°	1.30

**C#CCC[C@H](CO)CC#N**

conformer	shape	energy above the lowest (kcal/mol)
1	C2-C3-C4-C5 81°; C3-C4-C5-C6 -56°; C4-C5-C6-O7 -57°; C5-C6-O7-H19 87°; C4-C5-C8-C9 -168°	0.00
2	C2-C3-C4-C5 -56°; C3-C4-C5-C6 -61°; C4-C5-C6-O7 -179°; C5-C6-O7-H19 177°; C4-C5-C8-C9 61°	0.35
3	C2-C3-C4-C5 -55°; C3-C4-C5-C6 -54°; C4-C5-C6-O7 -58°; C5-C6-O7-H19 -179°; C4-C5-C8-C9 -59°	0.49
4	C2-C3-C4-C5 173°; C3-C4-C5-C6 -176°; C4-C5-C6-O7 176°; C5-C6-O7-H19 173°; C4-C5-C8-C9 57°	0.77
5	C2-C3-C4-C5 53°; C3-C4-C5-C6 177°; C4-C5-C6-O7 60°; C5-C6-O7-H19 -176°; C4-C5-C8-C9 56°	0.87

**C#CCC[C@H](CO)CC=C**

conformer	shape	energy above the lowest (kcal/mol)
1	C2-C3-C4-C5 -56°; C3-C4-C5-C6 -57°; C4-C5-C6-O7 -61°; C5-C6-O7-H19 -79°; C4-C5-C8-C9 178°	0.00
2	C2-C3-C4-C5 -78°; C3-C4-C5-C6 60°; C4-C5-C6-O7 53°; C5-C6-O7-H19 -84°; C4-C5-C8-C9 -58°	0.03
3	C2-C3-C4-C5 -79°; C3-C4-C5-C6 59°; C4-C5-C6-O7 55°; C5-C6-O7-H19 -84°; C4-C5-C8-C9 -168°	0.66
4	C2-C3-C4-C5 -175°; C3-C4-C5-C6 -68°; C4-C5-C6-O7 -66°; C5-C6-O7-H19 -79°; C4-C5-C8-C9 175°	0.82
5	C2-C3-C4-C5 56°; C3-C4-C5-C6 -180°; C4-C5-C6-O7 -180°; C5-C6-O7-H19 79°; C4-C5-C8-C9 66°	0.98

**C#CCC[C@H](CO)CCO**

conformer	shape	energy above the lowest (kcal/mol)
1	C2-C3-C4-C5 -55°; C3-C4-C5-C6 -54°; C4-C5-C6-O7 -50°; C5-C6-O7-H19 178°; C4-C5-C8-C9 59°; hydrogen bond O10-H···O7 1.86 Å	0.00
2	C2-C3-C4-C5 174°; C3-C4-C5-C6 -172°; C4-C5-C6-O7 -56°; C5-C6-O7-H19 71°; C4-C5-C8-C9 59°; hydrogen bond O10-H···O7 1.86 Å	1.23
3	C2-C3-C4-C5 -82°; C3-C4-C5-C6 -173°; C4-C5-C6-O7 -70°; C5-C6-O7-H19 -79°; C4-C5-C8-C9 175°; hydrogen bond O7-H···O10 2.02 Å	1.52
4	C2-C3-C4-C5 -179°; C3-C4-C5-C6 59°; C4-C5-C6-O7 154°; C5-C6-O7-H19 177°; C4-C5-C8-C9 179°; hydrogen bond O10-H···O7 2.05 Å	1.62
5	C2-C3-C4-C5 -65°; C3-C4-C5-C6 72°; C4-C5-C6-O7 151°; C5-C6-O7-H19 175°; C4-C5-C8-C9 -178°; hydrogen bond O10-H···O7 2.04 Å	1.70